# Calculated heats of reaction (isolated molecules, 298.15 K, machine-learned potential, ±3 kJ/mol)

reaction: type | ΔH (kJ/mol) | Gibbs energy of reaction (kJ/mol)
CC(=O)C1CC(C(N)=O)CCC1=O + methane, C → ethane, CC + NC(=O)C1CCC(=O)C(C=O)C1: exchange of groups with methane | 44.5 | 42.1
CC(=O)C1CC(C(N)=O)CCC1=O + hydrogen, [H][H] → CC(=O)C1CC(C(N)=O)CCC1O: hydrogenation of the C=O bond | -69.6 | -29.9
CC(=O)C1CC(C(N)=O)CCC1=O + hydroxylamine, NO → CC(=NO)C1CC(C(N)=O)CCC1=O + water, O: oxime formation | -40.5 | -31.8
CC(=O)C1CC(C(N)=O)CCC1=O + methanol, CO → COC(C)(O)C1CC(C(N)=O)CCC1=O: addition of methanol to the carbonyl group | -37.7 | 20.0
CC(=O)C1CC(C(N)=O)CCC1=O + hydrogen, [H][H] → CC(O)C1CC(C(N)=O)CCC1=O: hydrogenation of the C=O bond | -63.0 | -23.6
CC(=O)C1CC(C(N)=O)CCC1=O + hydrogen cyanide, C#N → CC(O)(C#N)C1CC(C(N)=O)CCC1=O: addition of hydrogen cyanide to the carbonyl group | -50.4 | 3.1
CC(=O)C1CC(C(N)=O)CCC1=O + methanol, CO → COC1(O)CCC(C(N)=O)CC1C(C)=O: addition of methanol to the carbonyl group | -56.7 | 3.0
CC(=O)C1CC(C(N)=O)CCC1=O + water, O → CC(=O)C1CC(C(N)=O)CCC1(O)O: hydration of the carbonyl group | -38.3 | 13.7
CS(=O)(=O)c1ccc2c(C(F)(F)F)c[nH]c2c1 + nitric acid, O[N+](=O)[O-] → CS(=O)(=O)c1cc([N+](=O)[O-])c2c(C(F)(F)F)c[nH]c2c1 + water, O: nitration of the aromatic ring with nitric acid | -94.8 | -86.1
CS(=O)(=O)c1ccc2c(C(F)(F)F)c[nH]c2c1 + chlorine, ClCl → CS(=O)(=O)c1ccc2c(C(F)(F)F)c[nH]c2c1Cl + hydrogen chloride, Cl: chlorination of the aromatic ring | -107.7 | -104.3
CS(=O)(=O)c1ccc2c(C(F)(F)F)c[nH]c2c1 + chlorine, ClCl → O=S(=O)(CCl)c1ccc2c(C(F)(F)F)c[nH]c2c1 + hydrogen chloride, Cl: chlorination of a saturated carbon | -98.1 | -94.5
CS(=O)(=O)c1ccc2c(C(F)(F)F)c[nH]c2c1 + methane, C → Cc1c[nH]c2cc(S(C)(=O)=O)ccc12 + fluoroform, FC(F)F: exchange of groups with methane | 22.2 | 13.1
CS(=O)(=O)c1ccc2c(C(F)(F)F)c[nH]c2c1 + chlorine, ClCl → CS(=O)(=O)c1cc2[nH]cc(C(F)(F)F)c2cc1Cl + hydrogen chloride, Cl: chlorination of the aromatic ring | -104.4 | -100.7
CS(=O)(=O)c1ccc2c(C(F)(F)F)c[nH]c2c1 + nitric acid, O[N+](=O)[O-] → CS(=O)(=O)c1ccc2c(C(F)(F)F)c([N+](=O)[O-])[nH]c2c1 + water, O: nitration of the aromatic ring with nitric acid | -89.9 | -81.7
CS(=O)(=O)c1ccc(N)nc1 + nitric acid, O[N+](=O)[O-] → CS(=O)(=O)c1cnc(N)c([N+](=O)[O-])c1 + water, O: nitration of the aromatic ring with nitric acid | -122.3 | -115.3
CS(=O)(=O)c1ccc(N)nc1 + nitric acid, O[N+](=O)[O-] → CS(=O)(=O)c1ccc(N)nc1[N+](=O)[O-] + water, O: nitration of the aromatic ring with nitric acid | -100.4 | -93.4
CS(=O)(=O)c1ccc(N)nc1 + chlorine, ClCl → Nc1ccc(S(=O)(=O)CCl)cn1 + hydrogen chloride, Cl: chlorination of a saturated carbon | -98.6 | -96.2
CS(=O)(=O)c1ccc(N)nc1 + chlorine, ClCl → CS(=O)(=O)c1cnc(N)cc1Cl + hydrogen chloride, Cl: chlorination of the aromatic ring | -108.7 | -105.3
CS(=O)(=O)c1ccc(N)nc1 + chlorine, ClCl → CS(=O)(=O)c1cnc(N)c(Cl)c1 + hydrogen chloride, Cl: chlorination of the aromatic ring | -121.2 | -118.7
C=CC(Br)NC=CC1CCC1 + methane, C → ethylene, C=C + CC(Br)NC=CC1CCC1: exchange of groups with methane | 19.6 | 16.0
C=CC(Br)NC=CC1CCC1 + chlorine, ClCl → C=CC(Br)NC=CC1CCC1Cl + hydrogen chloride, Cl: chlorination of a saturated carbon | -139.7 | -136.4
C=CC(Br)NC=CC1CCC1 + water, O → C=CC(Br)NC(O)CC1CCC1: addition of water to the C=C bond | -54.8 | -6.5
C=CC(Br)NC=CC1CCC1 + 1,3-butadiene, C=CC=C → BrC(NC=CC1CCC1)C1CC=CCC1: Diels-Alder reaction with 1,3-butadiene | -167.5 | -104.8
C=CC(Br)NC=CC1CCC1 + hydrogen bromide, Br → C=CC(Br)NC(Br)CC1CCC1: addition of hydrogen bromide to the C=C bond | -62.8 | -17.9
C=CC(Br)NC=CC1CCC1 + hydrogen bromide, Br → CC(Br)C(Br)NC=CC1CCC1: addition of hydrogen bromide to the C=C bond | -79.3 | -33.7
C=CC(Br)NC=CC1CCC1 + water, O → C=CC(Br)NCC(O)C1CCC1: addition of water to the C=C bond | -32.8 | 15.5
C=CC(Br)NC=CC1CCC1 + 1,3-butadiene, C=CC=C → C=CC(Br)NC1CC=CCC1C1CCC1: Diels-Alder reaction with 1,3-butadiene | -161.8 | -98.6